Computed proton affinities (gas phase, 298.15 K, ±0.5 kcal/mol):

**C=CCNS(=O)(=O)CC(C)=O**

ion formed: atom; proton affinity (kcal/mol)
C=CCNS(=O)(=[OH+])CC(C)=O: O; 201.2
C=CCNS(=O)(=O)CC(C)=[OH+]: O; 199.7

**FC(F)(F)COCc1ccc(C(F)(F)F)cc1**

FC(F)(F)C[OH+]Cc1ccc(C(F)(F)F)cc1: O; 183.3

**CC(C)(C)N1CCC(C2CC2)C1**

CC(C)(C)[NH+]1CCC(C2CC2)C1: N; 238.6